Conformers (calculated, isolated molecules, atoms numbered as in the SMILES, hydrogens last, ±0.1 kcal/mol):

NC(=O)COC(=O)COC(F)(F)F

conformer	shape	energy above the lowest (kcal/mol)
1	H14-N1-C2-O3 179°; N1-C2-C4-O5 0°; C2-C4-O5-C6 177°; C4-O5-C6-O7 2°; O5-C6-C8-O9 14°	0.00
2	H14-N1-C2-O3 -2°; N1-C2-C4-O5 6°; C2-C4-O5-C6 94°; C4-O5-C6-O7 -1°; O5-C6-C8-O9 12°	0.22
3	H14-N1-C2-O3 0°; N1-C2-C4-O5 -1°; C2-C4-O5-C6 178°; C4-O5-C6-O7 0°; O5-C6-C8-O9 8°	0.25
4	H14-N1-C2-O3 168°; N1-C2-C4-O5 -58°; C2-C4-O5-C6 88°; C4-O5-C6-O7 -4°; O5-C6-C8-O9 172°; hydrogen bond N1-H···O7 2.10 Å	0.77
5	H14-N1-C2-O3 0°; N1-C2-C4-O5 4°; C2-C4-O5-C6 -176°; C4-O5-C6-O7 1°; O5-C6-C8-O9 -176°	1.07

19
NC(=O)COC(=O)COC(F)(F)F conformer 1, 0.00 kcal/mol
N -1.4947 -0.9923 -2.0009
C -0.7773 -2.0756 -1.6372
O -0.9756 -3.2014 -2.0459
C 0.3477 -1.8385 -0.6517
O 0.4116 -0.4464 -0.3083
C 1.3362 -0.1313 0.5997
O 2.1072 -0.9046 1.0976
C 1.3675 1.3492 0.9202
O 0.2303 2.0692 0.4566
C -0.7776 2.1562 1.3401
F -1.1435 0.9614 1.8159
F -1.8104 2.7046 0.7326
F -0.4583 2.9061 2.3975
H -1.2979 -0.0870 -1.6191
H -2.2538 -1.1211 -2.6434
H 1.2856 -2.1580 -1.0994
H 0.1699 -2.4345 0.2403
H 2.2264 1.7803 0.4128
H 1.5068 1.4639 1.9927

19
NC(=O)COC(=O)COC(F)(F)F conformer 2, 0.22 kcal/mol
N 1.1256 1.2183 -1.6449
C 0.7893 0.2100 -2.4764
O 0.8949 0.2496 -3.6847
C 0.2621 -1.0550 -1.8234
O 0.0744 -0.9370 -0.4042
C -1.1570 -0.5900 -0.0131
O -2.0858 -0.3677 -0.7391
C -1.3139 -0.5542 1.4942
O -0.0895 -0.6182 2.2179
C 0.4398 0.5669 2.5426
F 1.6265 0.3664 3.0712
F 0.5810 1.3745 1.4729
F -0.3104 1.2416 3.4157
H 1.5121 2.0516 -2.0483
H 1.0977 1.1113 -0.6491
H -0.6708 -1.3224 -2.3093
H 0.9970 -1.8421 -1.9617
H -1.8903 0.3301 1.7566
H -1.8828 -1.4339 1.7831

19
NC(=O)COC(=O)COC(F)(F)F conformer 3, 0.25 kcal/mol
N 2.3124 0.3163 1.5850
C 2.9330 -0.0566 0.4466
O 4.1350 -0.1748 0.3241
C 2.0403 -0.3406 -0.7431
O 0.6661 -0.1538 -0.3726
C -0.2145 -0.3341 -1.3559
O 0.0612 -0.6340 -2.4848
C -1.6462 -0.1467 -0.9156
O -1.6960 0.3709 0.4112
C -2.9312 0.4417 0.9322
F -2.8394 0.9794 2.1316
F -3.5019 -0.7609 1.0480
F -3.7541 1.1882 0.1905
H 2.8784 0.5148 2.3888
H 1.3148 0.4042 1.6282
H 2.2024 -1.3638 -1.0738
H 2.3044 0.3309 -1.5567
H -2.1255 0.5360 -1.6142
H -2.1391 -1.1172 -0.9695

19
NC(=O)COC(=O)COC(F)(F)F conformer 4, 0.77 kcal/mol
N -2.0121 0.4998 1.4231
C -2.2446 -0.8323 1.3925
O -3.3469 -1.3328 1.4912
C -1.0107 -1.7129 1.2288
O -0.2631 -1.4111 0.0354
C 0.6644 -0.4558 0.1307
O 0.8766 0.2147 1.1045
C 1.4210 -0.3698 -1.1784
O 2.2883 0.7493 -1.2034
C 1.7508 1.8671 -1.7205
F 1.5029 1.7428 -3.0294
F 2.6031 2.8534 -1.5482
F 0.5884 2.1906 -1.1458
H -1.0763 0.8563 1.5103
H -2.7969 1.1037 1.5874
H -1.3520 -2.7331 1.1080
H -0.3586 -1.6189 2.0961
H 0.7172 -0.3588 -2.0088
H 2.0484 -1.2522 -1.2737

NC(=O)COC(=O)CON=O

conformer	shape	energy above the lowest (kcal/mol)
1	H12-N1-C2-O3 1°; N1-C2-C4-O5 7°; C2-C4-O5-C6 -171°; C4-O5-C6-O7 0°; O5-C6-C8-O9 -11°	0.00
2	H12-N1-C2-O3 -4°; N1-C2-C4-O5 58°; C2-C4-O5-C6 -87°; C4-O5-C6-O7 3°; O5-C6-C8-O9 171°; hydrogen bond N1-H···O7 2.10 Å	0.43
3	H12-N1-C2-O3 0°; N1-C2-C4-O5 1°; C2-C4-O5-C6 -179°; C4-O5-C6-O7 -1°; O5-C6-C8-O9 169°	0.46
4	H12-N1-C2-O3 -9°; N1-C2-C4-O5 -162°; C2-C4-O5-C6 67°; C4-O5-C6-O7 8°; O5-C6-C8-O9 -164°	1.03

17
NC(=O)COC(=O)CON=O conformer 1, 0.00 kcal/mol
N 1.7463 0.7694 1.5377
C 0.8496 1.7732 1.4387
O 0.8894 2.7974 2.0894
C -0.2573 1.5863 0.4221
O -0.2020 0.2586 -0.1178
C -1.0011 0.0318 -1.1659
O -1.7345 0.8431 -1.6597
C -0.9069 -1.3951 -1.6647
O 0.1674 -2.1278 -1.1037
N -0.3027 -2.8091 0.0721
O 0.5780 -3.3437 0.6177
H 2.4931 0.8640 2.2004
H 1.6563 -0.0635 0.9876
H -0.1403 2.3195 -0.3727
H -1.2154 1.7531 0.9078
H -1.8560 -1.8860 -1.4480
H -0.7639 -1.3711 -2.7412

17
NC(=O)COC(=O)CON=O conformer 2, 0.43 kcal/mol
N -0.5999 -1.1904 1.8970
C -1.4772 -0.1620 1.9721
O -2.5285 -0.2101 2.5779
C -1.0670 1.1070 1.2338
O -0.8431 0.8877 -0.1713
C 0.3796 0.4960 -0.5355
O 1.2899 0.2692 0.2181
C 0.4421 0.3428 -2.0397
O 1.7627 0.1286 -2.4834
N 2.1016 -1.2563 -2.2462
O 3.2119 -1.4591 -2.5289
H -0.8092 -2.0146 2.4306
H 0.3315 -1.0411 1.5493
H -0.1697 1.5344 1.6792
H -1.8964 1.8004 1.2914
H -0.2123 -0.4822 -2.3258
H 0.0841 1.2498 -2.5186

17
NC(=O)COC(=O)CON=O conformer 3, 0.46 kcal/mol
N -1.1280 -0.5751 -2.7065
C -1.6922 0.5052 -2.1251
O -2.5961 1.1510 -2.6136
C -1.1427 0.9117 -0.7748
O -0.0777 0.0337 -0.3798
C 0.4570 0.3082 0.8249
O 0.1135 1.2107 1.5315
C 1.5275 -0.7093 1.1571
O 2.2776 -0.3184 2.2833
N 1.5145 -0.6434 3.4717
O 2.0637 -0.2660 4.4243
H -1.4747 -0.8689 -3.6005
H -0.3829 -1.0724 -2.2597
H -0.7802 1.9350 -0.8360
H -1.9465 0.8766 -0.0430
H 1.0464 -1.6753 1.3206
H 2.2210 -0.8033 0.3256

17
NC(=O)COC(=O)CON=O conformer 4, 1.03 kcal/mol
N -0.3976 -3.1082 0.2053
C 0.0081 -1.8963 0.6702
O 1.1631 -1.6083 0.8855
C -1.1349 -0.9412 0.9975
O -0.6567 0.3924 1.0657
C -0.2339 0.8728 -0.1172
O -0.3788 0.3121 -1.1669
C 0.4708 2.1934 0.0831
O 0.6119 2.8897 -1.1360
N 1.7662 2.3646 -1.8281
O 1.8655 2.8493 -2.8816
H 0.3254 -3.7357 -0.0995
H -1.3003 -3.2031 -0.2212
H -1.5169 -1.1697 1.9888
H -1.9357 -1.0221 0.2640
H 1.4427 1.9840 0.5330
H -0.0989 2.8264 0.7574

NC(=O)COC(=O)CS

conformer	shape	energy above the lowest (kcal/mol)
1	H10-N1-C2-O3 0°; N1-C2-C4-O5 0°; C2-C4-O5-C6 92°; C4-O5-C6-O7 5°; O5-C6-C8-S9 82°	0.00
2	H10-N1-C2-O3 -5°; N1-C2-C4-O5 -2°; C2-C4-O5-C6 -88°; C4-O5-C6-O7 -4°; O5-C6-C8-S9 -64°	0.70
3	H10-N1-C2-O3 0°; N1-C2-C4-O5 63°; C2-C4-O5-C6 -88°; C4-O5-C6-O7 1°; O5-C6-C8-S9 -82°; hydrogen bond N1-H···O7 2.09 Å	1.63
4	H10-N1-C2-O3 180°; N1-C2-C4-O5 0°; C2-C4-O5-C6 179°; C4-O5-C6-O7 -1°; O5-C6-C8-S9 150°	1.91
5	H10-N1-C2-O3 9°; N1-C2-C4-O5 164°; C2-C4-O5-C6 -69°; C4-O5-C6-O7 -6°; O5-C6-C8-S9 133°	2.67

16
NC(=O)COC(=O)CS conformer 1, 0.00 kcal/mol
N -1.4325 -1.2945 0.5782
C -0.3298 -1.7063 1.2384
O -0.3436 -2.4424 2.2045
C 1.0028 -1.2056 0.7093
O 0.8735 -0.3612 -0.4392
C 0.7825 0.9613 -0.1947
O 0.8938 1.4667 0.8889
C 0.4592 1.7099 -1.4572
S -1.3321 1.6378 -1.7531
H -2.3227 -1.6176 0.9088
H -1.3841 -0.7116 -0.2387
H 1.5124 -0.6816 1.5124
H 1.5878 -2.0637 0.3943
H 0.7869 2.7398 -1.3702
H 0.9208 1.2339 -2.3180
H -1.6751 2.3353 -0.6636

16
NC(=O)COC(=O)CS conformer 2, 0.70 kcal/mol
N 0.9052 -1.3172 -1.2515
C 1.9067 -0.6898 -0.5982
O 3.0777 -0.7596 -0.9119
C 1.5194 0.1218 0.6259
O 0.1112 0.1396 0.8795
C -0.5853 1.1132 0.2569
O -0.0918 1.9796 -0.4105
C -2.0615 0.9399 0.4930
S -2.6752 -0.6047 -0.2384
H 1.1383 -1.8116 -2.0930
H -0.0598 -1.1960 -1.0012
H 1.9781 -0.3369 1.4961
H 1.8975 1.1312 0.4939
H -2.2874 0.9555 1.5558
H -2.5848 1.7506 -0.0032
H -2.1882 -1.4156 0.7067

16
NC(=O)COC(=O)CS conformer 3, 1.63 kcal/mol
N 0.4073 1.6872 -1.2831
C -0.4186 0.7983 -1.8779
O -1.2735 1.1007 -2.6871
C -0.2085 -0.6565 -1.4735
O -0.4550 -0.8740 -0.0729
C 0.5775 -0.6843 0.7592
O 1.6753 -0.3258 0.4088
C 0.1703 -0.9399 2.1815
S -0.6551 0.5244 2.8661
H 0.3086 2.6566 -1.5221
H 1.1568 1.3796 -0.6883
H -0.9473 -1.2514 -1.9953
H 0.8016 -0.9824 -1.7168
H -0.4779 -1.8077 2.2549
H 1.0664 -1.0870 2.7764
H -1.7281 0.4624 2.0701

16
NC(=O)COC(=O)CS conformer 4, 1.91 kcal/mol
N -2.1170 -1.5935 -0.5884
C -1.7514 -1.5938 0.7113
O -2.3064 -2.2379 1.5779
C -0.5676 -0.7248 1.0795
O -0.0580 -0.0581 -0.0844
C 0.9928 0.7530 0.1452
O 1.4688 0.9308 1.2321
C 1.5043 1.3412 -1.1457
S 2.2425 2.9737 -0.9318
H -1.6272 -1.0377 -1.2617
H -2.9029 -2.1538 -0.8611
H -0.8839 0.0054 1.8207
H 0.2042 -1.3501 1.5225
H 2.2279 0.6388 -1.5595
H 0.6892 1.4401 -1.8571
H 2.8846 2.6667 0.2007